Geometry and vibrations, computed (isolated molecules, Å, at the energy minimum)

C#C[C@H]1C[C@H](C)C[C@H](OCC)CCN1, C12H21NO:

35
C#C[C@H]1C[C@H](C)C[C@H](OCC)CCN1 C12H21NO
H -0.25 -1.09 -2.67
C -1.39 -1.73 4.11
H 2.17 -2.05 0.19
H 3.03 3.34 -2.63
C 1.25 1.94 -2.69
H -1.95 -0.95 4.61
O -1.27 -0.42 2.15
C -0.30 -0.92 -0.03
H -1.58 2.11 -2.44
H -0.81 -2.28 4.86
C -0.74 2.10 -0.59
C -0.48 -1.14 3.06
C -0.53 0.13 1.06
C 0.55 -0.40 -2.38
H -0.18 -1.88 0.47
H -2.33 1.02 0.36
C 2.20 2.69 -2.65
H -2.09 -2.42 3.65
C 1.88 -1.85 -0.85
H 0.45 0.46 1.44
H 0.26 -0.47 3.52
C 0.92 -0.66 -0.93
H -1.17 3.10 -0.59
C 0.09 1.02 -2.71
N -1.03 1.47 -1.89
H -0.28 1.01 -3.73
C -1.32 1.34 0.60
H 0.34 2.23 -0.46
H -1.21 -0.99 -0.62
H 1.41 -2.75 -1.25
H 2.79 -1.66 -1.42
H 1.41 -0.62 -3.03
H -1.39 2.03 1.45
H 0.08 -1.93 2.55
H 1.47 0.21 -0.55

Vibrational wavenumbers, cm⁻¹: 35, 56, 78, 84, 109, 135, 170, 206, 229, 245, 259, 267, 269, 302, 341, 360, 379, 425, 441, 467, 505, 558, 585, 641, 654, 678, 740, 772, 816, 823, 854, 883, 898, 918, 956, 975, 990, 1027, 1053, 1061, 1100, 1113, 1127, 1144, 1152, 1160, 1180, 1192, 1193, 1216, 1257, 1286, 1301, 1309, 1316, 1320, 1344, 1356, 1373, 1386, 1397, 1402, 1407, 1410, 1415, 1418, 1445, 1478, 1483, 1492, 1493, 1497, 1505, 1508, 1509, 1514, 1534, 2156, 2954, 2982, 3013, 3015, 3022, 3030, 3031, 3039, 3045, 3048, 3052, 3076, 3079, 3090, 3093, 3097, 3107, 3128, 3134, 3461, 3573
Zero-point energy: 8.567 eV
Entropy at 298.15 K (vibrations below 60 cm^-1 counted as 60): 513.1 J/(mol K)
Rotational constants (GHz): 1.167, 0.385, 0.329

C#C[C@H]1C[C@H](C)C[C@@H](OCC)CCN1, C12H21NO:

35
C#C[C@H]1C[C@H](C)C[C@@H](OCC)CCN1 C12H21NO
C -0.47 -1.43 3.84
H 2.19 1.14 -0.63
H -2.35 0.44 2.05
H 1.12 -0.16 1.19
C -2.03 -0.16 -0.56
H 1.99 2.67 1.90
O 0.60 -0.72 -1.44
N -1.47 -0.77 0.64
C 0.60 -2.82 -2.55
H 0.62 1.10 -2.37
H 0.42 -3.33 -3.50
H -0.57 -1.19 0.41
H -0.28 1.71 2.69
H -1.65 0.96 -2.32
H -3.00 0.25 -0.29
C -0.40 1.29 1.69
H 1.64 -2.98 -2.27
H -1.38 1.90 -0.88
H 3.07 1.32 1.55
C -1.23 0.91 -1.31
C 1.15 1.33 -0.35
H 0.94 -0.89 -3.46
C -1.34 0.07 1.81
C -0.89 -0.77 2.93
H -0.03 -3.26 -1.79
C 0.98 0.92 1.12
H -0.12 -2.03 4.64
H -0.87 2.06 1.09
H -2.22 -0.98 -1.25
H 0.99 2.41 -0.43
C 2.08 1.58 1.93
C 0.32 -1.34 -2.68
H 2.03 1.27 2.98
C 0.29 0.66 -1.42
H -0.73 -1.18 -2.96

Vibrational wavenumbers, cm⁻¹: 44, 59, 84, 92, 116, 161, 190, 223, 233, 241, 255, 261, 275, 322, 327, 349, 402, 430, 432, 497, 525, 608, 640, 652, 662, 678, 758, 780, 818, 822, 828, 864, 891, 930, 946, 958, 992, 1010, 1044, 1050, 1088, 1119, 1124, 1145, 1151, 1161, 1176, 1191, 1200, 1226, 1253, 1259, 1292, 1305, 1306, 1336, 1348, 1356, 1373, 1385, 1387, 1401, 1408, 1408, 1414, 1421, 1445, 1474, 1483, 1489, 1493, 1506, 1508, 1509, 1518, 1523, 1536, 2172, 2971, 2990, 3012, 3024, 3024, 3026, 3028, 3035, 3040, 3048, 3048, 3064, 3068, 3086, 3098, 3100, 3113, 3128, 3133, 3462, 3543
Zero-point energy: 8.578 eV
Entropy at 298.15 K (vibrations below 60 cm^-1 counted as 60): 505.7 J/(mol K)
Rotational constants (GHz): 0.884, 0.495, 0.435

C#C[C@H]1C[C@@H](C)C[C@H](OCC)CCN1, C12H21NO:

35
C#C[C@H]1C[C@@H](C)C[C@H](OCC)CCN1 C12H21NO
C 1.10 -1.23 -0.67
H 1.06 1.58 -0.94
C -1.06 1.34 -0.90
H -0.51 3.26 1.05
H 0.67 -1.87 -2.65
C -0.87 1.03 -2.39
H -1.77 2.16 -0.82
H 1.34 -2.28 -0.51
H 2.03 -2.43 3.92
C -2.13 0.50 -2.96
C 0.40 -1.47 2.91
H -0.77 -1.48 -1.74
H 0.36 0.00 -3.62
C 0.27 3.12 0.31
H 0.57 -0.49 3.37
H 0.48 -2.52 4.78
C -3.14 0.04 -3.41
H 1.60 0.88 1.29
C 0.25 -1.15 -1.95
H -1.54 0.48 -0.44
H 0.78 -3.53 3.35
C 0.27 1.68 -0.20
H 2.04 -0.70 -0.83
H 1.23 3.37 0.77
O 1.05 -1.55 1.66
C 0.57 0.72 0.94
H 0.10 3.82 -0.50
N 0.28 0.15 -2.63
H -0.62 -1.05 0.59
H -0.63 1.96 -2.91
C 0.44 -0.77 0.63
C 0.96 -2.56 3.79
H -0.68 -1.59 2.77
H -0.08 0.96 1.78
H -4.04 -0.36 -3.82

Vibrational wavenumbers, cm⁻¹: 39, 66, 85, 99, 112, 132, 179, 189, 213, 251, 255, 265, 283, 305, 316, 361, 410, 422, 445, 474, 504, 539, 567, 619, 642, 658, 731, 787, 826, 846, 858, 882, 915, 951, 956, 975, 989, 1013, 1039, 1050, 1091, 1117, 1132, 1143, 1159, 1165, 1186, 1196, 1201, 1210, 1255, 1279, 1302, 1306, 1312, 1325, 1349, 1353, 1365, 1381, 1402, 1406, 1407, 1413, 1414, 1420, 1441, 1480, 1490, 1492, 1494, 1503, 1506, 1508, 1508, 1511, 1533, 2156, 2963, 2980, 2987, 3012, 3023, 3029, 3036, 3042, 3048, 3052, 3056, 3069, 3081, 3093, 3097, 3099, 3105, 3127, 3134, 3461, 3556
Zero-point energy: 8.568 eV
Entropy at 298.15 K (vibrations below 60 cm^-1 counted as 60): 511.5 J/(mol K)
Rotational constants (GHz): 1.024, 0.381, 0.330

C#C[C@H]1C[C@@H](C)C[C@@H](OCC)CCN1, C12H21NO:

35
C#C[C@H]1C[C@@H](C)C[C@@H](OCC)CCN1 C12H21NO
C 0.46 -0.91 -0.84
H 2.01 2.07 1.67
H -1.40 -0.71 0.24
N 0.79 -1.09 1.62
C -0.04 1.66 1.10
H -2.48 -1.17 -4.05
H 0.32 3.71 0.53
C -2.35 -1.45 -1.93
C 3.14 -0.40 1.78
C -0.73 1.28 -0.22
H 1.21 -0.18 -1.14
C -0.20 3.16 1.31
C 4.29 -0.74 1.61
H -0.56 1.14 1.91
C -0.87 -0.19 -0.57
C 0.95 -1.76 0.33
H 5.30 -1.03 1.48
C 1.45 1.28 1.16
H 1.87 1.22 0.16
H 1.98 -2.08 0.15
H 0.86 -1.79 2.35
H -1.62 -2.27 -1.98
O -1.69 -0.21 -1.74
H 1.56 0.21 2.99
H -1.74 1.70 -0.21
H 0.33 -2.65 0.38
H 0.33 -1.57 -1.70
C 1.73 -0.01 1.93
H -3.87 -0.56 -3.15
H -0.20 1.77 -1.05
H -3.67 -2.31 -3.39
H 0.22 3.47 2.27
C -3.14 -1.37 -3.21
H -3.00 -1.65 -1.07
H -1.25 3.46 1.28

Vibrational wavenumbers, cm⁻¹: 40, 64, 73, 97, 114, 135, 194, 202, 225, 245, 253, 260, 293, 317, 336, 377, 388, 420, 464, 486, 545, 549, 568, 630, 642, 658, 750, 822, 830, 845, 856, 886, 914, 933, 960, 964, 989, 1019, 1034, 1055, 1095, 1109, 1126, 1149, 1153, 1167, 1174, 1191, 1198, 1216, 1261, 1271, 1294, 1298, 1307, 1315, 1345, 1349, 1361, 1367, 1396, 1401, 1407, 1411, 1414, 1422, 1442, 1488, 1489, 1492, 1502, 1505, 1508, 1509, 1513, 1524, 1536, 2157, 2979, 2988, 2997, 3009, 3014, 3025, 3036, 3038, 3048, 3048, 3059, 3061, 3073, 3091, 3099, 3109, 3110, 3128, 3134, 3460, 3542
Zero-point energy: 8.576 eV
Entropy at 298.15 K (vibrations below 60 cm^-1 counted as 60): 509.7 J/(mol K)
Rotational constants (GHz): 1.030, 0.406, 0.316